# Isomers of C7H9NO5, computed (gas phase, 298.15 K, from a machine-learned potential, ±0.2 kcal/mol)

isomer,ΔH relative to the lowest isomer listed (kcal/mol)
COC(=O)C/C=C/C(=O)C[N+](=O)[O-],0.0
COC(=O)C/C=C\C(=O)C[N+](=O)[O-],0.5